## Electron affinities of radicals (computed, gas phase, 298.15 K, machine-learned potential, ±0.02 eV)

radical	anion	electron affinity (eV)
[CH2]C(=O)NC1C=CCOO1	[CH2-]C(=O)NC1C=CCOO1	1.797
CC(=O)[N]C1C=CCOO1	CC(=O)[N-]C1C=CCOO1	3.075
C=CC([O])C=CC(C)=O	C=CC([O-])C=CC(C)=O	2.726
[CH2]C(=O)C=CC(O)C=C	C=CC(O)C=CC([CH2-])=O	2.553
CC(=O)C=C([O])c1ccc(Cl)cc1	CC(=O)C=C([O-])c1ccc(Cl)cc1	3.134
NCc1cc(C=O)ccc1[S]	NCc1cc(C=O)ccc1[S-]	3.134
CC(O)=CC([O])=O	CC(O)=CC(=O)[O-]	3.899
[CH2]C(=O)OC(C)OC(C)=O	[CH2-]C(=O)OC(C)OC(C)=O	2.101
[CH2]C(=O)CC(=O)c1cccc(Cl)c1	[CH2-]C(=O)CC(=O)c1cccc(Cl)c1	2.462
CC(=O)[CH]C(=O)c1cccc(Cl)c1	CC(=O)[CH-]C(=O)c1cccc(Cl)c1	3.150
COP(=O)(CC([O])CC#N)OC	COP(=O)(CC([O-])CC#N)OC	3.076
COP(=O)(CC(O)[CH]C#N)OC	COP(=O)(CC(O)[CH-]C#N)OC	1.936
C=C(Br)C=C[N]C(C)=O	C=C(Br)C=C[N-]C(C)=O	2.656
[CH2]C(=O)NC=CC(=C)Br	C=C(Br)C=CNC([CH2-])=O	2.238
[CH2]C(=O)Oc1ccncc1S	[CH2-]C(=O)Oc1ccncc1S	2.675
CC(=O)Oc1ccncc1[S]	CC(=O)Oc1ccncc1[S-]	2.879